## Calculated conformers (gas phase, atoms numbered as in the SMILES, hydrogens last, machine-learned potential, ±0.4 kJ/mol)

### C[S@](=O)[C@@H]1C[C@H]1c1cccs1

conformer: shape | ΔE (kJ/mol)
1: C1-S2-C4-C5 146°; C5-C6-C7-C8 -28° | 0.00
2: C1-S2-C4-C5 147°; C5-C6-C7-C8 130° | 2.87
3: C1-S2-C4-C5 -91°; C5-C6-C7-C8 125° | 7.33
4: C1-S2-C4-C5 -91°; C5-C6-C7-C8 -33° | 8.08

### C[S@](=O)[C@@H]1C[C@@H]1c1cccs1

1: C1-S2-C4-C5 -92°; C5-C6-C7-C8 -128° | 0.00
2: C1-S2-C4-C5 -87°; C5-C6-C7-C8 34° | 3.76
3: C1-S2-C4-C5 132°; C5-C6-C7-C8 -9° | 4.36
4: C1-S2-C4-C5 137°; C5-C6-C7-C8 -176° | 9.96

### CS[C@H]1C[C@H]1Br

conformer: shape; ΔE (kJ/mol)
1: C1-S2-C3-C4 -150°; 0.00
2: C1-S2-C3-C4 79°; 5.64

### CS[C@H]1C[C@@H]1C

1: C1-S2-C3-C4 -144°; 0.00
2: C1-S2-C3-C4 74°; 0.10
3: C1-S2-C3-C4 -26°; 14.08

### CS[C@H]1C[C@H]1C(C)C

conformer: shape | ΔE (kJ/mol)
1: C1-S2-C3-C4 73°; C4-C5-C6-C7 152° | 0.00
2: C1-S2-C3-C4 -168°; C4-C5-C6-C7 158° | 2.77
3: C1-S2-C3-C4 -156°; C4-C5-C6-C7 -131° | 12.95
4: C1-S2-C3-C4 73°; C4-C5-C6-C7 -1° | 13.50
5: C1-S2-C3-C4 75°; C4-C5-C6-C7 13° | 13.84

### CS[C@H]1C[C@@H]1C(C)C

1: C1-S2-C3-C4 -144°; C4-C5-C6-C7 82° | 0.00
2: C1-S2-C3-C4 74°; C4-C5-C6-C7 -152° | 0.91
3: C1-S2-C3-C4 -144°; C4-C5-C6-C7 -155° | 6.46
4: C1-S2-C3-C4 75°; C4-C5-C6-C7 -150° | 7.07
5: C1-S2-C3-C4 74°; C4-C5-C6-C7 -43° | 7.71